Deprotonation enthalpies (computed, isolated molecules, 298.15 K, machine-learned potential, ±0.03 eV)

CC(C)(C)COC(=O)C(O)(c1nnsn1)c1nc(Br)cc(Br)n1:

ion formed: atom | deprotonation enthalpy (eV)
CC(C)(C)COC(=O)C([O-])(c1nnsn1)c1nc(Br)cc(Br)n1: O | 15.043

CC(C)(C)COc1cc2ccc(C(C)(C)C)cc2cc1NO:

CC(C)(C)COc1cc2ccc(C(C)(C)C)cc2cc1[N-]O: N | 15.225
CC(C)(C)COc1cc2ccc(C(C)(C)C)cc2cc1N[O-]: O | 15.361